Computed positions (Å), a relaxed molecule. Atoms in the order of the SMILES, hydrogens last

atom x y z
C1 2.312 -0.395 0.472
C2 0.904 -0.789 0.016
C3 0.268 0.231 -0.900
C4 0.267 1.591 -0.585
C5 -0.348 2.513 -1.423
C6 -0.973 2.089 -2.592
C7 -0.978 0.738 -2.915
C8 -0.362 -0.182 -2.073
C9 0.013 -1.051 1.187
C10 -1.184 -0.553 1.591
C11 -1.516 -1.236 2.807
C12 -0.499 -2.094 3.046
O13 0.448 -1.998 2.071
H14 2.953 -0.223 -0.392
H15 2.289 0.513 1.072
H16 2.744 -1.187 1.079
H17 0.987 -1.724 -0.546
H18 0.741 1.932 0.325
H19 -0.339 3.562 -1.165
H20 -1.450 2.807 -3.244
H21 -1.459 0.398 -3.822
H22 -0.370 -1.233 -2.327
H23 -1.757 0.200 1.080
H24 -2.393 -1.104 3.415
H25 -0.298 -2.807 3.824

Bonds of each atom but hydrogen, with their lengths:
C1: C2 1.532, H14 1.089, H15 1.089, H16 1.087
C2: C1 1.532, C3 1.511, C9 1.495, H17 1.094
C3: C2 1.511, C4 1.396, C8 1.394
C4: C3 1.396, C5 1.389, H18 1.081
C5: C4 1.389, C6 1.392, H19 1.080
C6: C5 1.392, C7 1.389, H20 1.081
C7: C6 1.389, C8 1.391, H21 1.081
C8: C3 1.394, C7 1.391, H22 1.081
C9: C2 1.495, C10 1.358, O13 1.367
C10: C9 1.358, C11 1.434, H23 1.075
C11: C10 1.434, C12 1.352, H24 1.075
C12: C11 1.352, O13 1.363, H25 1.074
O13: C9 1.367, C12 1.363

Aromatic bonds: C3:C4, C3:C8, C4:C5, C5:C6, C6:C7, C7:C8, C9:C10, C9:O13, C10:C11, C11:C12, C12:O13

SMILES: C[C@H](c1ccccc1)c1ccco1